**Computed bond dissociation enthalpy by substituent (gas phase, 298.15 K, ±0.5 kcal/mol)**

{"substituent": "H", "molecule": "C=C=CCC=O", "product": "C=C=[C]CC=O + [H]", "bond_dissociation_enthalpy_kcal_per_mol": 89.0}
{"substituent": "propargyl", "molecule": "C#CCC=C=CCC=O", "product": "C#CCC=C=[C]CC=O + [H]", "bond_dissociation_enthalpy_kcal_per_mol": 89.0}
{"substituent": "nitro", "molecule": "O=CCC=C=C[N+](=O)[O-]", "product": "O=CC[C]=C=C[N+](=O)[O-] + [H]", "bond_dissociation_enthalpy_kcal_per_mol": 88.0}
{"substituent": "4-methylphenyl", "molecule": "Cc1ccc(C=C=CCC=O)cc1", "product": "Cc1ccc(C=C=[C]CC=O)cc1 + [H]", "bond_dissociation_enthalpy_kcal_per_mol": 82.5}
{"substituent": "methoxymethyl", "molecule": "COCC=C=CCC=O", "product": "COCC=C=[C]CC=O + [H]", "bond_dissociation_enthalpy_kcal_per_mol": 89.1}
{"substituent": "4-pyridyl", "molecule": "O=CCC=C=Cc1ccncc1", "product": "O=CC[C]=C=Cc1ccncc1 + [H]", "bond_dissociation_enthalpy_kcal_per_mol": 83.7}
{"substituent": "cyanomethyl", "molecule": "N#CCC=C=CCC=O", "product": "N#CCC=C=[C]CC=O + [H]", "bond_dissociation_enthalpy_kcal_per_mol": 89.6}

{"substituent": "chloro", "molecule": "NC(Cl)C(=O)OCC(F)(F)F", "product": "[NH]C(Cl)C(=O)OCC(F)(F)F + [H]", "bond_dissociation_enthalpy_kcal_per_mol": 106.8}
{"substituent": "ethyl", "molecule": "CCC(N)C(=O)OCC(F)(F)F", "product": "CCC([NH])C(=O)OCC(F)(F)F + [H]", "bond_dissociation_enthalpy_kcal_per_mol": 101.9}
{"substituent": "acetoxy", "molecule": "CC(=O)OC(N)C(=O)OCC(F)(F)F", "product": "CC(=O)OC([NH])C(=O)OCC(F)(F)F + [H]", "bond_dissociation_enthalpy_kcal_per_mol": 104.4}
{"substituent": "acetamido", "molecule": "CC(=O)NC(N)C(=O)OCC(F)(F)F", "product": "CC(=O)NC([NH])C(=O)OCC(F)(F)F + [H]", "bond_dissociation_enthalpy_kcal_per_mol": 102.6}
{"substituent": "benzyl", "molecule": "NC(Cc1ccccc1)C(=O)OCC(F)(F)F", "product": "[NH]C(Cc1ccccc1)C(=O)OCC(F)(F)F + [H]", "bond_dissociation_enthalpy_kcal_per_mol": 101.5}
{"substituent": "formyl", "molecule": "NC(C=O)C(=O)OCC(F)(F)F", "product": "[NH]C(C=O)C(=O)OCC(F)(F)F + [H]", "bond_dissociation_enthalpy_kcal_per_mol": 104.3}
{"substituent": "hydroxy", "molecule": "NC(O)C(=O)OCC(F)(F)F", "product": "[NH]C(O)C(=O)OCC(F)(F)F + [H]", "bond_dissociation_enthalpy_kcal_per_mol": 103.3}
{"substituent": "isopropyl", "molecule": "CC(C)C(N)C(=O)OCC(F)(F)F", "product": "CC(C)C([NH])C(=O)OCC(F)(F)F + [H]", "bond_dissociation_enthalpy_kcal_per_mol": 101.3}